Calculated enthalpies of homolysis of O=C(O)Cc1cccc(OP(=O)(O)O)c1 (isolated molecules, 298.15 K, machine-learned potential, ±0.6 kcal/mol)

{"bond": "C-O", "radicals_formed": "O=[C]Cc1cccc(OP(=O)(O)O)c1 + [OH]", "enthalpy_of_homolysis_kcal_per_mol": 109.3}
{"bond": "C-C", "radicals_formed": "O=[C]O + [CH2]c1cccc(OP(=O)(O)O)c1", "enthalpy_of_homolysis_kcal_per_mol": 80.5}
{"bond": "C-C", "radicals_formed": "[CH2]C(=O)O + O=P(O)(O)Oc1c[c]ccc1", "enthalpy_of_homolysis_kcal_per_mol": 99.2}
{"bond": "C-O", "radicals_formed": "O=C(O)Cc1c[c]ccc1 + [O]P(=O)(O)O", "enthalpy_of_homolysis_kcal_per_mol": 107.6}
{"bond": "O-P", "radicals_formed": "[O]c1cccc(CC(=O)O)c1 + O=[P](O)O", "enthalpy_of_homolysis_kcal_per_mol": 92.2}
{"bond": "O-P", "radicals_formed": "O=C(O)Cc1cccc(O[P](=O)O)c1 + [OH]", "enthalpy_of_homolysis_kcal_per_mol": 124.0}
{"bond": "O-H", "radicals_formed": "[O]C(=O)Cc1cccc(OP(=O)(O)O)c1 + [H]", "enthalpy_of_homolysis_kcal_per_mol": 109.7}
{"bond": "C-H", "radicals_formed": "O=C(O)[CH]c1cccc(OP(=O)(O)O)c1 + [H]", "enthalpy_of_homolysis_kcal_per_mol": 85.8}
{"bond": "C-H", "radicals_formed": "O=C(O)Cc1[c]ccc(OP(=O)(O)O)c1 + [H]", "enthalpy_of_homolysis_kcal_per_mol": 113.8}
{"bond": "C-H", "radicals_formed": "O=C(O)Cc1c[c]cc(OP(=O)(O)O)c1 + [H]", "enthalpy_of_homolysis_kcal_per_mol": 113.1}
{"bond": "C-H", "radicals_formed": "O=C(O)Cc1cc[c]c(OP(=O)(O)O)c1 + [H]", "enthalpy_of_homolysis_kcal_per_mol": 115.2}
{"bond": "O-H", "radicals_formed": "[O]P(=O)(O)Oc1cccc(CC(=O)O)c1 + [H]", "enthalpy_of_homolysis_kcal_per_mol": 115.9}
{"bond": "C-H", "radicals_formed": "O=C(O)Cc1[c]c(OP(=O)(O)O)ccc1 + [H]", "enthalpy_of_homolysis_kcal_per_mol": 112.3}